Conformers, computed (isolated molecules, atoms numbered as in the SMILES, hydrogens last, machine-learned potential, ±0.004 eV):

CC(=O)NCC(C)(C)n1nnc(NN)n1:

conformer: shape | energy above the lowest (eV)
- 1: C1-C2-N4-C5 -177°; C2-N4-C5-C6 -102°; N4-C5-C6-C7 178°; C5-C6-N9-N10 0°; N11-C12-N13-N14 -162° | 0.000
- 2: C1-C2-N4-C5 -179°; C2-N4-C5-C6 -100°; N4-C5-C6-C7 177°; C5-C6-N9-N10 3°; N11-C12-N13-N14 21° | 0.002
- 3: C1-C2-N4-C5 178°; C2-N4-C5-C6 -99°; N4-C5-C6-C7 178°; C5-C6-N9-N10 -1°; N11-C12-N13-N14 20° | 0.005
- 4: C1-C2-N4-C5 180°; C2-N4-C5-C6 101°; N4-C5-C6-C7 -64°; C5-C6-N9-N10 -148°; N11-C12-N13-N14 -159° | 0.048
- 5: C1-C2-N4-C5 -179°; C2-N4-C5-C6 100°; N4-C5-C6-C7 -63°; C5-C6-N9-N10 -145°; N11-C12-N13-N14 -159° | 0.049

CC(=O)NC[C@](C)(COCc1cccnc1)c1nnn(/C=N/O)n1:

- 1: C1-C2-N4-C5 -178°; C2-N4-C5-C6 -102°; N4-C5-C6-C7 -174°; C5-C6-C8-O9 68°; C6-C8-O9-C10 -156° | 0.000
- 2: C1-C2-N4-C5 -178°; C2-N4-C5-C6 98°; N4-C5-C6-C7 -60°; C5-C6-C8-O9 -56°; C6-C8-O9-C10 -96° | 0.046
- 3: C1-C2-N4-C5 177°; C2-N4-C5-C6 -100°; N4-C5-C6-C7 174°; C5-C6-C8-O9 180°; C6-C8-O9-C10 176°; hydrogen bond N4-H···N18 2.28 Å | 0.085
- 4: C1-C2-N4-C5 178°; C2-N4-C5-C6 102°; N4-C5-C6-C7 -65°; C5-C6-C8-O9 -178°; C6-C8-O9-C10 -177° | 0.112
- 5: C1-C2-N4-C5 174°; C2-N4-C5-C6 -105°; N4-C5-C6-C7 51°; C5-C6-C8-O9 58°; C6-C8-O9-C10 175°; hydrogen bond N4-H···O9 2.16 Å | 0.135

CC(=O)NC[C@](C)(COCc1cccnc1)c1nnn(/C=N\O)n1:

- 1: C1-C2-N4-C5 -174°; C2-N4-C5-C6 -101°; N4-C5-C6-C7 68°; C5-C6-C8-O9 -49°; C6-C8-O9-C10 -149°; hydrogen bond O23-H···N24 1.84 Å | 0.000
- 2: C1-C2-N4-C5 176°; C2-N4-C5-C6 -97°; N4-C5-C6-C7 174°; C5-C6-C8-O9 -179°; C6-C8-O9-C10 -173°; hydrogen bond O23-H···N24 1.82 Å | 0.044
- 3: C1-C2-N4-C5 -175°; C2-N4-C5-C6 -100°; N4-C5-C6-C7 69°; C5-C6-C8-O9 -51°; C6-C8-O9-C10 -170°; hydrogen bond O23-H···N19 1.83 Å | 0.121
- 4: C1-C2-N4-C5 171°; C2-N4-C5-C6 -89°; N4-C5-C6-C7 -64°; C5-C6-C8-O9 61°; C6-C8-O9-C10 177° | 0.139
- 5: C1-C2-N4-C5 180°; C2-N4-C5-C6 104°; N4-C5-C6-C7 -60°; C5-C6-C8-O9 61°; C6-C8-O9-C10 -173° | 0.142

CC(=O)NC[C@](C)(NC#C[C@]1(C#N)CN1)C(=O)O:

- 1: C1-C2-N4-C5 -173°; C2-N4-C5-C6 -87°; N4-C5-C6-C7 -171°; C5-C6-N8-C9 148°; C5-C6-C16-O17 -59°; hydrogen bond N8-H···O3 1.92 Å; hydrogen bond O18-H···N8 1.98 Å | 0.000
- 2: C1-C2-N4-C5 180°; C2-N4-C5-C6 92°; N4-C5-C6-C7 156°; C5-C6-N8-C9 -86°; C5-C6-C16-O17 -176°; hydrogen bond O18-H···O3 1.64 Å | 0.018
- 3: C1-C2-N4-C5 -179°; C2-N4-C5-C6 -87°; N4-C5-C6-C7 165°; C5-C6-N8-C9 -87°; C5-C6-C16-O17 -168°; hydrogen bond N8-H···O3 2.20 Å | 0.050
- 4: C1-C2-N4-C5 178°; C2-N4-C5-C6 90°; N4-C5-C6-C7 166°; C5-C6-N8-C9 46°; C5-C6-C16-O17 -83° | 0.084
- 5: C1-C2-N4-C5 -178°; C2-N4-C5-C6 -87°; N4-C5-C6-C7 165°; C5-C6-N8-C9 -78°; C5-C6-C16-O17 -15°; hydrogen bond O18-H···N8 2.22 Å | 0.092

CC(=O)NC[C@](C)(NC#C[C@@]1(C#N)CN1)C(=O)O:

- 1: C1-C2-N4-C5 -177°; C2-N4-C5-C6 -78°; N4-C5-C6-C7 -160°; C5-C6-N8-C9 106°; C5-C6-C16-O17 -45°; hydrogen bond N8-H···O3 1.86 Å; hydrogen bond O18-H···N8 1.96 Å | 0.000
- 2: C1-C2-N4-C5 -174°; C2-N4-C5-C6 -85°; N4-C5-C6-C7 -167°; C5-C6-N8-C9 133°; C5-C6-C16-O17 -54°; hydrogen bond N8-H···O3 1.89 Å; hydrogen bond O18-H···N8 1.96 Å | 0.014
- 3: C1-C2-N4-C5 172°; C2-N4-C5-C6 87°; N4-C5-C6-C7 54°; C5-C6-N8-C9 148°; C5-C6-C16-O17 -67°; hydrogen bond N8-H···O3 1.88 Å; hydrogen bond O18-H···N8 1.96 Å | 0.065
- 4: C1-C2-N4-C5 -175°; C2-N4-C5-C6 -78°; N4-C5-C6-C7 142°; C5-C6-N8-C9 -68°; C5-C6-C16-O17 -22°; hydrogen bond N8-H···O3 2.18 Å; hydrogen bond O18-H···N8 2.13 Å | 0.080
- 5: C1-C2-N4-C5 -179°; C2-N4-C5-C6 -102°; N4-C5-C6-C7 67°; C5-C6-N8-C9 -44°; C5-C6-C16-O17 140° | 0.093

CC(=O)NC[C@H](C)[C@H]1CS[C@@H](Br)CN(C=O)[C@H]1[N+](=O)[O-]:

- 1: C1-C2-N4-C5 177°; C2-N4-C5-C6 106°; N4-C5-C6-C7 -76°; C5-C6-C8-C9 180°; C13-N14-C15-O16 -178° | 0.000
- 2: C1-C2-N4-C5 -173°; C2-N4-C5-C6 -102°; N4-C5-C6-C7 67°; C5-C6-C8-C9 92°; C13-N14-C15-O16 -4° | 0.051
- 3: C1-C2-N4-C5 172°; C2-N4-C5-C6 72°; N4-C5-C6-C7 -165°; C5-C6-C8-C9 180°; C13-N14-C15-O16 -1° | 0.067
- 4: C1-C2-N4-C5 -178°; C2-N4-C5-C6 71°; N4-C5-C6-C7 -148°; C5-C6-C8-C9 166°; C13-N14-C15-O16 180° | 0.084
- 5: C1-C2-N4-C5 179°; C2-N4-C5-C6 102°; N4-C5-C6-C7 -48°; C5-C6-C8-C9 87°; C13-N14-C15-O16 -167° | 0.120